Conformers, calculated (gas phase, atoms numbered as in the SMILES, hydrogens last, ±0.4 kJ/mol)

**CC(=O)NCN(C)c1nc[nH]n1**

conformer: shape | ΔE (kJ/mol)
1: C1-C2-N4-C5 177°; C2-N4-C5-N6 -96°; N4-C5-N6-C7 75°; C5-N6-C8-N9 173° | 0.0
2: C1-C2-N4-C5 -173°; C2-N4-C5-N6 79°; N4-C5-N6-C7 -117°; C5-N6-C8-N9 -13° | 4.3
3: C1-C2-N4-C5 -168°; C2-N4-C5-N6 76°; N4-C5-N6-C7 -120°; C5-N6-C8-N9 -13° | 4.3
4: C1-C2-N4-C5 169°; C2-N4-C5-N6 -75°; N4-C5-N6-C7 119°; C5-N6-C8-N9 15° | 4.7
5: C1-C2-N4-C5 -10°; C2-N4-C5-N6 -74°; N4-C5-N6-C7 -69°; C5-N6-C8-N9 -33° | 17.2

**CC(=O)NCN(C)c1ncoc1S(C)(=O)=O**

1: C1-C2-N4-C5 178°; C2-N4-C5-N6 89°; N4-C5-N6-C7 -94°; C5-N6-C8-N9 153°; O11-C12-S13-C14 62°; hydrogen bond N4-H···O15 2.05 Å | 0.0
2: C1-C2-N4-C5 -178°; C2-N4-C5-N6 93°; N4-C5-N6-C7 62°; C5-N6-C8-N9 133°; O11-C12-S13-C14 -71° | 5.5
3: C1-C2-N4-C5 -177°; C2-N4-C5-N6 96°; N4-C5-N6-C7 -83°; C5-N6-C8-N9 -7°; O11-C12-S13-C14 57° | 8.9
4: C1-C2-N4-C5 177°; C2-N4-C5-N6 -99°; N4-C5-N6-C7 68°; C5-N6-C8-N9 7°; O11-C12-S13-C14 -105° | 10.6

**CC(=O)NCN(C)c1ncsn1**

1: C1-C2-N4-C5 176°; C2-N4-C5-N6 -91°; N4-C5-N6-C7 82°; C5-N6-C8-N9 175° | 0.0
2: C1-C2-N4-C5 -174°; C2-N4-C5-N6 89°; N4-C5-N6-C7 -82°; C5-N6-C8-N9 -175° | 0.4
3: C1-C2-N4-C5 -177°; C2-N4-C5-N6 89°; N4-C5-N6-C7 -82°; C5-N6-C8-N9 15° | 1.2
4: C1-C2-N4-C5 -174°; C2-N4-C5-N6 86°; N4-C5-N6-C7 -86°; C5-N6-C8-N9 14° | 1.3
5: C1-C2-N4-C5 -179°; C2-N4-C5-N6 90°; N4-C5-N6-C7 -83°; C5-N6-C8-N9 15° | 1.3

**CC(=O)NCN(CCO)[C@H]1C[C@@](C=O)(B(O)O)CN[C@H]2CCC[C@H]12**

1: C1-C2-N4-C5 175°; C2-N4-C5-N6 -69°; N4-C5-N6-C7 142°; C5-N6-C7-C8 -72°; N6-C7-C8-O9 -58°; hydrogen bond O9-H···O3 1.96 Å; hydrogen bond O16-H···O14 2.09 Å | 0.0
2: C1-C2-N4-C5 175°; C2-N4-C5-N6 -107°; N4-C5-N6-C7 -59°; C5-N6-C7-C8 -149°; N6-C7-C8-O9 50°; hydrogen bond O9-H···N6 2.18 Å | 9.3
3: C1-C2-N4-C5 -173°; C2-N4-C5-N6 80°; N4-C5-N6-C7 -153°; C5-N6-C7-C8 82°; N6-C7-C8-O9 -179°; hydrogen bond O16-H···O14 2.15 Å | 23.1
4: C1-C2-N4-C5 -175°; C2-N4-C5-N6 161°; N4-C5-N6-C7 -91°; C5-N6-C7-C8 61°; N6-C7-C8-O9 58° | 34.8
5: C1-C2-N4-C5 172°; C2-N4-C5-N6 170°; N4-C5-N6-C7 55°; C5-N6-C7-C8 61°; N6-C7-C8-O9 175° | 37.5